Computed enthalpies of isomers (isolated molecules, 298.15 K)

C13H16O3S (±0.7 kcal/mol)

isomer                                   relative enthalpy (kcal/mol)
C=C[C@@H](O/C=C\c1ccc(C)cc1)S(C)(=O)=O   34.3
COc1ccc([C@@H]2CCC=C2S(C)(=O)=O)cc1      20.4
CS(=O)(=O)/C=C/c1ccc2c(c1)CCOCC2         18.4
C=C[C@@H](OC(=O)Cc1ccc(OC)cc1)SC         14.4
CO[C@@]12OC[C@@H](Oc3ccccc3)[C@@H]1CCS2  14.1
CS(=O)(=O)C/C=C/C(=O)CCc1ccccc1          10.9
COc1ccc(CC(=O)SCCC(C)=O)cc1              0.0

C9H12O5 (±0.2 kcal/mol)

isomer                      relative enthalpy (kcal/mol)
CC(=O)OC/C=C\C(=O)COC(C)=O  0.8
CC(=O)OC/C=C/C(=O)COC(C)=O  0.0

C8H16N2 (±0.2 kcal/mol)

isomer                relative enthalpy (kcal/mol)
C=C(C)C/C(=N/C)N(C)C  5.2
C=C(C)C/C(=N\C)N(C)C  0.0

C12H11NO2 (±0.2 kcal/mol)

isomer                      relative enthalpy (kcal/mol)
C=C(O)CO/C=C/c1ccc(C#N)cc1  0.5
C=C(O)CO/C=C\c1ccc(C#N)cc1  0.0

C15H18N2O2S2 (±0.9 kcal/mol)

isomer                                                    relative enthalpy (kcal/mol)
C=C(c1cccc(S[C@@H]2C[C@H]3NCC[C@@]3(C)S2)c1)[N+](=O)[O-]  22.3
C=C[C@@]1(N(C)C(=O)c2ccccc2)SC[C@](C)(/C=N/O)S1           0.0

C6H4F4N2O2 (±0.6 kcal/mol)

isomer                    relative enthalpy (kcal/mol)
OCc1ncnc(OC(F)(F)F)c1F    1.3
OCc1ncc(OC(F)(F)F)c(F)n1  0.0

C11H13FN6O2 (±0.3 kcal/mol)

isomer                                          relative enthalpy (kcal/mol)
C#C[C@@H]1CC[C@](F)(N(C(C)=O)C(=O)n2cnnn2)NC1   0.9
C#C[C@@H]1CC[C@@](F)(N(C(C)=O)C(=O)n2cnnn2)NC1  0.0

C8H14O2 (±0.2 kcal/mol)

isomer           relative enthalpy (kcal/mol)
OCC/C=C\OCC1CC1  1.1
OCC/C=C/OCC1CC1  0.0